A relaxed molecule: calculated positions (Å); atoms in no particular order

O1: at (-1.25, -0.74, -2.45)
H2: at (-2.15, 2.74, 0.91)
C3: at (-0.48, -0.24, -1.40)
H4: at (-1.92, -0.06, -2.64)
C5: at (0.49, -1.38, -1.02)
C6: at (1.91, -1.27, 2.49)
H7: at (2.83, 0.10, -0.93)
H8: at (-1.88, -0.70, 0.15)
N9: at (3.01, -0.52, 2.38)
O10: at (-2.75, 1.41, -1.71)
H11: at (1.69, -1.64, 3.48)
H12: at (0.20, -2.20, 1.58)
C13: at (1.08, -1.57, 1.42)
C14: at (-1.34, 0.19, -0.21)
H15: at (-3.80, 2.60, 0.26)
C16: at (-2.93, 2.04, 0.58)
H17: at (1.08, -1.60, -1.91)
C18: at (1.38, -1.08, 0.15)
H19: at (-0.72, 0.54, 0.61)
H20: at (4.19, 0.55, 1.08)
C21: at (2.53, -0.31, 0.03)
N22: at (0.93, 1.86, -2.19)
H23: at (-3.16, 1.40, 1.42)
C24: at (-2.38, 1.24, -0.56)
H25: at (-0.14, -2.24, -0.81)
C26: at (0.31, 0.94, -1.85)
C27: at (3.30, -0.06, 1.16)

Bonds of each atom but hydrogen, with their lengths:
O1: C3 1.39, H4 0.97
C3: O1 1.39, C5 1.54, C14 1.53, C26 1.49
C5: C3 1.54, H17 1.09, C18 1.50, H25 1.09
C6: N9 1.34, H11 1.08, C13 1.39
N9: C6 1.34, C27 1.34
O10: C24 1.22
C13: C6 1.39, H12 1.09, C18 1.39
C14: C3 1.53, H8 1.10, H19 1.09, C24 1.52
C16: H2 1.10, H15 1.08, H23 1.08, C24 1.50
C18: C5 1.50, C13 1.39, C21 1.39
C21: H7 1.09, C18 1.39, C27 1.39
N22: C26 1.16
C24: O10 1.22, C14 1.52, C16 1.50
C26: C3 1.49, N22 1.16
C27: N9 1.34, H20 1.08, C21 1.39

Double bond: O10=C24
Triple bond: N22#C26
Aromatic bonds: C6:N9, C6:C13, N9:C27, C13:C18, C18:C21, C21:C27

SMILES: CC(=O)C[C@@](O)(C#N)Cc1ccncc1

Atoms in the order of the SMILES: C16, C24, O10, C14, C3, O1, C26, N22, C5, C18, C13, C6, N9, C27, C21